Enthalpies of homolysis, computed (isolated molecules, 298.15 K, ±0.5 kcal/mol)

OCc1nc(O)c[nH]1

{"bond": "C-O", "radicals_formed": "[OH] + [CH2]c1nc(O)c[nH]1", "enthalpy_of_homolysis_kcal_per_mol": 79.6}
{"bond": "C-C", "radicals_formed": "[CH2]O + Oc1c[nH][c]n1", "enthalpy_of_homolysis_kcal_per_mol": 106.7}
{"bond": "C-O", "radicals_formed": "OCc1n[c]c[nH]1 + [OH]", "enthalpy_of_homolysis_kcal_per_mol": 117.1}
{"bond": "O-H", "radicals_formed": "[O]Cc1nc(O)c[nH]1 + [H]", "enthalpy_of_homolysis_kcal_per_mol": 104.8}
{"bond": "C-H", "radicals_formed": "O[CH]c1nc(O)c[nH]1 + [H]", "enthalpy_of_homolysis_kcal_per_mol": 83.4}
{"bond": "O-H", "radicals_formed": "[O]c1c[nH]c(CO)n1 + [H]", "enthalpy_of_homolysis_kcal_per_mol": 81.3}
{"bond": "C-H", "radicals_formed": "OCc1nc(O)[c][nH]1 + [H]", "enthalpy_of_homolysis_kcal_per_mol": 118.1}
{"bond": "N-H", "radicals_formed": "OCC1=NC(O)=C[N]1 + [H]", "enthalpy_of_homolysis_kcal_per_mol": 84.9}

Fc1ccc(C(F)(F)F)o1

{"bond": "C-F", "radicals_formed": "[F] + FC(F)(F)c1cc[c]o1", "enthalpy_of_homolysis_kcal_per_mol": 130.8}
{"bond": "C-C", "radicals_formed": "Fc1cc[c]o1 + F[C](F)F", "enthalpy_of_homolysis_kcal_per_mol": 116.1}
{"bond": "C-F", "radicals_formed": "F[C](F)c1ccc(F)o1 + [F]", "enthalpy_of_homolysis_kcal_per_mol": 125.6}
{"bond": "C-H", "radicals_formed": "Fc1[c]cc(C(F)(F)F)o1 + [H]", "enthalpy_of_homolysis_kcal_per_mol": 122.6}
{"bond": "C-H", "radicals_formed": "Fc1c[c]c(C(F)(F)F)o1 + [H]", "enthalpy_of_homolysis_kcal_per_mol": 121.3}

C=CC(=C)CCl

{"bond": "C-C", "radicals_formed": "[CH]=C + C=[C]CCl", "enthalpy_of_homolysis_kcal_per_mol": 112.4}
{"bond": "C-C", "radicals_formed": "C=[C]C=C + [CH2]Cl", "enthalpy_of_homolysis_kcal_per_mol": 89.3}
{"bond": "C-Cl", "radicals_formed": "[CH2]C(=C)C=C + [Cl]", "enthalpy_of_homolysis_kcal_per_mol": 72.0}
{"bond": "C-H", "radicals_formed": "[CH]=CC(=C)CCl + [H]", "enthalpy_of_homolysis_kcal_per_mol": 111.4}
{"bond": "C-H", "radicals_formed": "C=[C]C(=C)CCl + [H]", "enthalpy_of_homolysis_kcal_per_mol": 102.5}
{"bond": "C-H", "radicals_formed": "[CH]=C(C=C)CCl + [H]", "enthalpy_of_homolysis_kcal_per_mol": 112.9}
{"bond": "C-H", "radicals_formed": "C=CC(=C)[CH]Cl + [H]", "enthalpy_of_homolysis_kcal_per_mol": 86.8}

CCc1ccc(NCc2cc3ccccc3cn2)cc1F

{"bond": "C-C", "radicals_formed": "[CH3] + [CH2]c1ccc(NCc2cc3ccccc3cn2)cc1F", "enthalpy_of_homolysis_kcal_per_mol": 76.7}
{"bond": "C-C", "radicals_formed": "[CH2]C + Fc1[c]ccc(NCc2cc3ccccc3cn2)c1", "enthalpy_of_homolysis_kcal_per_mol": 105.5}
{"bond": "C-N", "radicals_formed": "CCc1cc[c]cc1F + [NH]Cc1cc2ccccc2cn1", "enthalpy_of_homolysis_kcal_per_mol": 101.4}
{"bond": "C-N", "radicals_formed": "CCc1ccc([NH])cc1F + [CH2]c1cc2ccccc2cn1", "enthalpy_of_homolysis_kcal_per_mol": 61.8}
{"bond": "C-C", "radicals_formed": "[CH2]Nc1ccc(CC)c(F)c1 + [c]1cc2ccccc2cn1", "enthalpy_of_homolysis_kcal_per_mol": 93.2}
{"bond": "C-F", "radicals_formed": "CCc1[c]cc(NCc2cc3ccccc3cn2)cc1 + [F]", "enthalpy_of_homolysis_kcal_per_mol": 126.9}
{"bond": "C-H", "radicals_formed": "[CH2]Cc1ccc(NCc2cc3ccccc3cn2)cc1F + [H]", "enthalpy_of_homolysis_kcal_per_mol": 102.0}
{"bond": "C-H", "radicals_formed": "C[CH]c1ccc(NCc2cc3ccccc3cn2)cc1F + [H]", "enthalpy_of_homolysis_kcal_per_mol": 87.1}
{"bond": "C-H", "radicals_formed": "CCc1[c]cc(NCc2cc3ccccc3cn2)cc1F + [H]", "enthalpy_of_homolysis_kcal_per_mol": 112.6}
{"bond": "C-H", "radicals_formed": "CCc1c[c]c(NCc2cc3ccccc3cn2)cc1F + [H]", "enthalpy_of_homolysis_kcal_per_mol": 113.5}
{"bond": "N-H", "radicals_formed": "CCc1ccc([N]Cc2cc3ccccc3cn2)cc1F + [H]", "enthalpy_of_homolysis_kcal_per_mol": 89.3}
{"bond": "C-H", "radicals_formed": "CCc1ccc(N[CH]c2cc3ccccc3cn2)cc1F + [H]", "enthalpy_of_homolysis_kcal_per_mol": 76.1}
{"bond": "C-H", "radicals_formed": "CCc1ccc(NCc2[c]c3ccccc3cn2)cc1F + [H]", "enthalpy_of_homolysis_kcal_per_mol": 113.5}
{"bond": "C-H", "radicals_formed": "CCc1ccc(NCc2cc3[c]cccc3cn2)cc1F + [H]", "enthalpy_of_homolysis_kcal_per_mol": 113.6}
{"bond": "C-H", "radicals_formed": "CCc1ccc(NCc2cc3c[c]ccc3cn2)cc1F + [H]", "enthalpy_of_homolysis_kcal_per_mol": 112.7}
{"bond": "C-H", "radicals_formed": "CCc1ccc(NCc2cc3cc[c]cc3cn2)cc1F + [H]", "enthalpy_of_homolysis_kcal_per_mol": 113.0}
{"bond": "C-H", "radicals_formed": "CCc1ccc(NCc2cc3ccc[c]c3cn2)cc1F + [H]", "enthalpy_of_homolysis_kcal_per_mol": 113.3}
{"bond": "C-H", "radicals_formed": "CCc1ccc(NCc2cc3ccccc3[c]n2)cc1F + [H]", "enthalpy_of_homolysis_kcal_per_mol": 106.0}
{"bond": "C-H", "radicals_formed": "CCc1ccc(NCc2cc3ccccc3cn2)[c]c1F + [H]", "enthalpy_of_homolysis_kcal_per_mol": 114.6}